**Electron affinities of radicals (calculated, gas phase, 298.15 K, from a machine-learned potential, ±3 kJ/mol)**

radical: anion | electron affinity (kJ/mol)
[NH]C1CCN(C(=O)O)CC1: [NH-]C1CCN(C(=O)O)CC1 | 121.2
NC1CCN(C([O])=O)CC1: NC1CCN(C(=O)[O-])CC1 | 325.6
[NH]S(=O)(=O)C1OCCCC1NC(=O)Nc1cccc2c1CCCC2: [NH-]S(=O)(=O)C1OCCCC1NC(=O)Nc1cccc2c1CCCC2 | 361.1
NS(=O)(=O)[C]1OCCCC1NC(=O)Nc1cccc2c1CCCC2: NS(=O)(=O)[C-]1OCCCC1NC(=O)Nc1cccc2c1CCCC2 | 191.2
NS(=O)(=O)C1OCCCC1[N]C(=O)Nc1cccc2c1CCCC2: NS(=O)(=O)C1OCCCC1[N-]C(=O)Nc1cccc2c1CCCC2 | 307.6
NS(=O)(=O)C1OCCCC1NC(=O)[N]c1cccc2c1CCCC2: NS(=O)(=O)C1OCCCC1NC(=O)[N-]c1cccc2c1CCCC2 | 265.0